Enthalpies of isomers (calculated, gas phase, 298.15 K)

C18H27BrN2O3 (±0.015 eV):

isomer: relative enthalpy (eV)
O=C(O[C@]1(Br)CN[C@H]2COCC[C@@H]21)[C@]12CCCC[C@@]13C[C@H]3CCN2: 0.000
O=C(O[C@]1(Br)CN[C@H]2COCC[C@H]21)[C@@]12CCCC[C@@]13C[C@H]3CCN2: 0.051
O=C(O[C@]1(Br)CN[C@H]2COCC[C@H]21)[C@]12CCCC[C@]13C[C@@H]3CCN2: 0.088

C9H19NS (±0.02 eV):

CC(C)(C)[C@H]1CCSCCN1: 0.000
CS[C@H]1CCN(C(C)(C)C)C1: 0.172

C15H24BN3O4 (±0.014 eV):

CN1CC[C@H](B(O)O)[C@]2([C@@H](O)c3cncnc3)C[C@@H](CO)C[C@H]12: 0.000
CN1CC[C@H](B(O)O)[C@]2([C@H](O)c3cncnc3)C[C@H](CO)C[C@H]12: 0.087
CN1CC[C@H](B(O)O)[C@]2([C@@H](O)c3cncnc3)C[C@H](CO)C[C@@H]12: 0.117
CN1CC[C@H](B(O)O)[C@]2([C@H](O)c3cncnc3)C[C@@H](CO)C[C@@H]12: 0.148

C10H12OS (±0.01 eV):

CC(=O)[C@H]1CC[C@@H]1c1cccs1: 0.000
CC(=O)[C@H]1CC[C@H]1c1cccs1: 0.021

C7H11F2NO (±0.009 eV):

CC(C)/C=N/C(=O)CC(F)F: 0.000
CC(C)/C=N\C(=O)CC(F)F: 0.045

C19H30O2S2 (±0.014 eV):

O=C(O[C@H]1CC[C@H]2[C@@H](CC[C@@H]3CSCC[C@@H]32)C1)[C@H]1CCCSC1: 0.000
O=C(O[C@H]1CC[C@H]2[C@@H](CC[C@@H]3CSCC[C@H]32)C1)[C@@H]1CCCSC1: 0.129
O=C(O[C@H]1CC[C@H]2[C@@H](CC[C@@H]3CSCC[C@H]32)C1)[C@H]1CCCSC1: 0.146
O=C(O[C@H]1CC[C@H]2[C@H](CC[C@@H]3CSCC[C@@H]32)C1)[C@H]1CCCSC1: 0.166

C13H16ClF (±0.011 eV):

Fc1ccc([C@@H]2CC[C@@H](CCl)CC2)cc1: 0.000
Fc1ccc([C@@H]2CC[C@H](CCl)CC2)cc1: 0.070

C9H13N3OS (±0.03 eV):

O=C(Cc1ncsn1)[C@H]1CCCNC1: 0.000
CO[C@]1(SC)CCc2nncnc2C1: 1.097